**Bonds broken and formed (computed, isolated molecules, 298.15 K, bond dissociation enthalpies in kJ/mol, from a machine-learned potential, ±3 kJ/mol)**

COC(=O)COC(=O)C(N)c1ccccc1 + water, O → methanol, CO + NC(C(=O)OCC(=O)O)c1ccccc1: ΔH 24 kJ/mol
  broken: C-O in COC(=O)COC(=O)C(N)c1ccccc1 377, O-H in water, O 496
  formed: C-O in methanol, CO 384, O-H in NC(C(=O)OCC(=O)O)c1ccccc1 465

CCCNC(=O)NCNC(C)=O + water, O → CCCNO + CC(=O)NCNC=O: ΔH 237 kJ/mol
  broken: N-C in CCCNC(=O)NCNC(C)=O 401, O-H in water, O 496
  formed: N-O in CCCNO 263, C-H in CC(=O)NCNC=O 397

OC=Cc1cccc(Cc2ccccc2)c1 + hydrogen bromide, Br → bromobenzene, Brc1ccccc1 + Cc1cccc(C=CO)c1: ΔH 28 kJ/mol
  broken: C-C in OC=Cc1cccc(Cc2ccccc2)c1 384, Br-H in hydrogen bromide, Br 365
  formed: C-Br in bromobenzene, Brc1ccccc1 343, C-H in Cc1cccc(C=CO)c1 378

CS(=O)(=O)c1nc(CN)c[nH]1 + hydrogen peroxide, OO → hydroxylamine, NO + CS(=O)(=O)c1nc(CO)c[nH]1: ΔH -89 kJ/mol
  broken: N-C in CS(=O)(=O)c1nc(CN)c[nH]1 316, O-O in hydrogen peroxide, OO 210
  formed: N-O in hydroxylamine, NO 266, C-O in CS(=O)(=O)c1nc(CO)c[nH]1 349